Bonds broken and formed (computed, isolated molecules, 298.15 K, bond dissociation enthalpies in kcal/mol, ±0.5 kcal/mol)

COOCP(C)C + Cl → CCl + CP(C)COO; broken C-O in COOCP(C)C 66.6, Cl-H in Cl 103.0; formed C-Cl in CCl 83.6, O-H in CP(C)COO 85.1; ΔH 169.6 - 168.7 = 0.9 kcal/mol

COOCc1ccco1 + [H][H] → CO + OCc1ccco1; broken O-O in COOCc1ccco1 39.8, H-H in [H][H] 104.1; formed O-H in CO 104.7, O-H in OCc1ccco1 106.1; ΔH 143.9 - 210.8 = -66.9 kcal/mol

COOCc1cccs1 + Cl → CCl + OOCc1cccs1; broken C-O in COOCc1cccs1 68.2, Cl-H in Cl 103.0; formed C-Cl in CCl 83.6, O-H in OOCc1cccs1 86.7; ΔH 171.2 - 170.3 = 0.9 kcal/mol